Effects of one substituent (calculated, gas phase, 298.15 K, ±0.5 kcal/mol):

**Bond dissociation enthalpy**

| substituent | molecule | product | bond dissociation enthalpy (kcal/mol) |
| --- | --- | --- | --- |
| dimethylamino | CN(C)CCCCS | CN(C)CCC[CH]S + [H] | 91.4 |
| ethynyl | C#CCCCCS | C#CCCC[CH]S + [H] | 92.9 |
| phenyl | SCCCCc1ccccc1 | S[CH]CCCc1ccccc1 + [H] | 93.0 |
| methylsulfonyl | CS(=O)(=O)CCCCS | CS(=O)(=O)CCC[CH]S + [H] | 93.2 |
| methoxy | COCCCCS | COCCC[CH]S + [H] | 93.5 |
| bromo | SCCCCBr | S[CH]CCCBr + [H] | 93.6 |
| vinyl | C=CCCCCS | C=CCCC[CH]S + [H] | 93.6 |
| nitro | O=[N+]([O-])CCCCS | O=[N+]([O-])CCC[CH]S + [H] | 93.7 |
| methylthio | CSCCCCS | CSCCC[CH]S + [H] | 93.8 |
| carbamoyl | NC(=O)CCCCS | NC(=O)CCC[CH]S + [H] | 94.2 |
| tert-butyl | CC(C)(C)CCCCS | CC(C)(C)CCC[CH]S + [H] | 94.2 |
| carboxy | O=C(O)CCCCS | O=C(O)CCC[CH]S + [H] | 94.3 |

| substituent | molecule | product | bond dissociation enthalpy (kcal/mol) |
| --- | --- | --- | --- |
| bromo | O=C(O)C(CBr)c1ccco1 | O=[C]O + BrC[CH]c1ccco1 | 73.2 |
| nitro | O=C(O)C(C[N+](=O)[O-])c1ccco1 | O=[C]O + O=[N+]([O-])C[CH]c1ccco1 | 75.0 |
| H | CC(C(=O)O)c1ccco1 | C[CH]c1ccco1 + O=[C]O | 75.0 |
| carboxymethyl | O=C(O)CCC(C(=O)O)c1ccco1 | O=C(O)CC[CH]c1ccco1 + O=[C]O | 75.6 |
| methyl | CCC(C(=O)O)c1ccco1 | CC[CH]c1ccco1 + O=[C]O | 75.6 |
| 4-pyridyl | O=C(O)C(Cc1ccncc1)c1ccco1 | O=[C]O + [CH](Cc1ccncc1)c1ccco1 | 76.0 |
| hydroxy | O=C(O)C(CO)c1ccco1 | O=[C]O + OC[CH]c1ccco1 | 76.1 |

**Proton affinity**

| substituent | molecule | product | proton affinity (kcal/mol) |
| --- | --- | --- | --- |
| fluoro | CS(=O)(=O)CC(=O)CF | CS(=O)(=O)CC(=[OH+])CF | 188.6 |
| chloro | CS(=O)(=O)CC(=O)CCl | CS(=O)(=O)CC(=[OH+])CCl | 190.9 |
| ethynyl | C#CCC(=O)CS(C)(=O)=O | C#CCC(=[OH+])CS(C)(=O)=O | 193.7 |
| formyl | CS(=O)(=O)CC(=O)CC=O | CS(=O)(=O)CC(=[OH+])CC=O | 196.4 |
| mercapto | CS(=O)(=O)CC(=O)CS | CS(=O)(=O)CC(=[OH+])CS | 196.8 |
| methyl | CCC(=O)CS(C)(=O)=O | CCC(=[OH+])CS(C)(=O)=O | 197.4 |
| ethyl | CCCC(=O)CS(C)(=O)=O | CCCC(=[OH+])CS(C)(=O)=O | 199.1 |
| isopropyl | CC(C)CC(=O)CS(C)(=O)=O | CC(C)CC(=[OH+])CS(C)(=O)=O | 200.3 |
| hydroxymethyl | CS(=O)(=O)CC(=O)CCO | CS(=O)(=O)CC(=[OH+])CCO | 201.7 |
| phenyl | CS(=O)(=O)CC(=O)Cc1ccccc1 | CS(=O)(=O)CC(=[OH+])Cc1ccccc1 | 201.9 |
| benzyl | CS(=O)(=O)CC(=O)CCc1ccccc1 | CS(=O)(=O)CC(=[OH+])CCc1ccccc1 | 202.5 |
| methylthio | CSCC(=O)CS(C)(=O)=O | CSCC(=[OH+])CS(C)(=O)=O | 202.6 |